Conformers of CO[P@@](=O)(O)OCSC (computed, gas phase, atoms numbered as in the SMILES, hydrogens last, ±0.004 eV)

| conformer | shape | energy above the lowest (eV) |
| --- | --- | --- |
| 1 | C1-O2-P3-O4 -53°; O2-P3-O5-H13 -170°; O2-P3-O6-C7 161°; P3-O6-C7-S8 69°; O6-C7-S8-C9 65° | 0.000 |
| 2 | C1-O2-P3-O4 56°; O2-P3-O5-H13 -106°; O2-P3-O6-C7 162°; P3-O6-C7-S8 -115°; O6-C7-S8-C9 78° | 0.032 |
| 3 | C1-O2-P3-O4 -45°; O2-P3-O5-H13 -152°; O2-P3-O6-C7 77°; P3-O6-C7-S8 121°; O6-C7-S8-C9 -75° | 0.048 |
| 4 | C1-O2-P3-O4 51°; O2-P3-O5-H13 -106°; O2-P3-O6-C7 169°; P3-O6-C7-S8 -175°; O6-C7-S8-C9 -69° | 0.062 |
| 5 | C1-O2-P3-O4 -52°; O2-P3-O5-H13 -151°; O2-P3-O6-C7 -51°; P3-O6-C7-S8 -161°; O6-C7-S8-C9 -67° | 0.095 |